A relaxed molecule: calculated positions (Å); atoms in the order of the SMILES, hydrogens last

Positions:
C1 -2.13 0.59 0.95
O2 -1.14 0.48 -0.07
C3 0.13 0.11 0.40
O4 0.62 0.98 1.36
C5 1.04 0.11 -0.86
S6 1.39 1.73 -1.60
C7 -0.15 2.03 -2.46
O8 1.46 2.72 -0.49
N9 0.05 -1.19 1.02
C10 -0.47 -2.24 0.16
C11 1.26 -1.63 1.70
H12 -2.37 -0.39 1.37
H13 -1.78 1.24 1.75
H14 -3.00 1.01 0.48
H15 0.90 1.79 0.90
H16 2.02 -0.27 -0.58
H17 0.62 -0.51 -1.64
H18 -0.05 3.01 -2.90
H19 -0.98 1.99 -1.75
H20 -0.27 1.28 -3.24
H21 0.25 -2.57 -0.60
H22 -0.72 -3.10 0.77
H23 -1.37 -1.89 -0.34
H24 1.02 -2.51 2.30
H25 1.62 -0.84 2.36
H26 2.07 -1.91 1.01

SMILES: CO[C@](O)(C[S@@](C)=O)N(C)C